Tautomers, calculated (isolated molecules, 298.15 K, from a machine-learned potential, ±1.5 kJ/mol)

tautomer A: tautomer B, ΔH (A to B) (kJ/mol), ΔG (A to B) (kJ/mol), B at equilibrium (%)
CC(=O)NC=CC#N: C=C(O)N=CCC#N, 115, 117, <1
CC(=O)NC=CC#N: C=C(O)NC=CC#N, 96, 98, <1
CC(=O)NC=CC#N: CC(O)=NC=CC#N, 57, 57, <1
CC(=O)NC=CC#N: CC(=O)N=CCC#N, 56, 55, <1
COC(C)C=O: COC(C)=CO, 22, 24, <1
CC(=O)NC1CCN1: CC(O)=NC1CCN1, 36, 42, <1
CC(=O)NC1CCN1: C=C(O)NC1CCN1, 93, 101, <1
O=[N+]([O-])C1COCO1: [O-][N+](O)=C1COCO1, 68, 67, <1
COC(=O)C1CCCS1: COC(O)=C1CCCS1, 113, 110, <1
CC(=O)C1(C)CCCC1: C=C(O)C1(C)CCCC1, 48, 52, <1
COC(=O)CC(O)OC: COC(O)=CC(O)OC, 106, 104, <1
O=C(O)c1cnc[nH]1: O=C(O)c1c[nH]cn1, 3, 4, 19
O=C(O)c1cnc[nH]1: OC(O)=C1C=NC=N1, 108, 108, <1
O=C(O)c1cnc[nH]1: O=C(O)C1C=NC=N1, 98, 97, <1